Geometry (calculated, gas phase, Å, at the energy minimum)

CO/C(CCN)=N\CC(C)=O, C7H14N2O2:

25
C7H14N2O2
C 2.491 -0.255 -0.668
H 3.308 1.589 -0.364
H -1.269 -0.827 -2.484
H -2.177 2.786 0.962
N 0.325 -0.285 1.080
C 1.159 -0.818 -1.132
O -2.951 0.724 2.164
C -1.460 -1.583 -1.725
H -1.339 -1.201 2.037
H -0.404 -0.059 3.004
H 1.875 1.358 0.373
O -1.181 -1.088 -0.420
H -0.882 -2.479 -1.943
C -1.827 0.834 1.729
N 2.387 1.190 -0.483
C -0.798 -0.256 2.005
H 1.274 -1.869 -1.410
H -0.478 2.466 1.419
H -2.516 -1.829 -1.720
C 0.084 -0.715 -0.090
H 3.227 -0.446 -1.449
H -1.119 1.778 -0.057
C -1.379 2.051 0.966
H 2.808 -0.787 0.233
H 0.844 -0.280 -2.028

Rotational constants (GHz): 1.462, 0.758, 0.592

C=C[C@H](OC(=O)C[S@@](C)=O)C(=C)C, C9H14O3S:

27
C9H14O3S
C 0.245 0.898 -1.064
O -1.929 -0.532 -0.372
C -1.883 0.262 1.886
H 1.075 3.900 -2.591
H 3.005 -1.021 -0.132
H -2.959 0.117 1.948
C 0.602 2.946 -2.415
H 1.927 -0.164 0.975
H 1.834 -2.034 -1.960
H -1.483 -2.441 1.010
C 0.855 2.239 -1.316
S -1.104 -1.037 2.908
H -0.080 2.579 -3.171
H -2.865 -2.457 2.150
H -1.588 1.199 2.349
O 0.347 -1.016 2.620
C 2.345 -0.162 -0.032
C 1.117 -1.225 -1.927
H 2.942 0.743 -0.153
C -1.781 -2.461 2.055
C 1.248 -0.228 -1.051
C -1.424 0.185 0.457
H 0.290 -1.256 -2.622
H -0.531 0.690 -1.798
H -1.362 -3.328 2.561
H 1.537 2.613 -0.563
O -0.381 0.990 0.249

Rotational constants (GHz): 1.172, 0.437, 0.406

C#CCCN(C=O)CC1CCC1, C10H15NO:

27
C10H15NO
H -2.012 1.516 0.162
H -0.864 1.236 -2.636
H 1.675 1.489 -0.468
C 1.559 -4.375 -0.070
H 0.762 2.349 2.532
H -0.284 -1.781 0.311
H 0.495 0.202 1.317
H -0.101 3.194 1.232
C 0.014 1.051 0.827
H 1.495 -1.468 -2.147
C -0.407 0.241 -2.525
C -1.419 1.777 2.257
C 0.910 -3.387 -0.307
H 2.118 -5.253 0.137
H -1.340 1.131 3.130
O -0.623 -0.671 -3.300
H 1.931 -0.900 -0.529
C 1.098 -1.098 -1.203
H 0.131 2.148 -1.002
H -0.625 -2.367 -1.314
C 0.605 1.274 -0.548
H -1.971 -0.040 1.010
C -1.522 0.949 0.956
C 0.174 -2.162 -0.603
H -2.181 2.530 2.440
C -0.028 2.259 1.790
N 0.410 0.155 -1.449

Rotational constants (GHz): 1.172, 0.561, 0.437

C=C(/C=C/B(O)O)CCO, C6H11BO3:

21
C6H11BO3
H -0.983 -0.872 2.727
O 1.874 2.190 -2.076
C 0.874 0.141 -1.006
H -0.249 1.879 -0.717
H -0.719 -2.537 2.200
C -1.326 -1.199 0.630
O 0.829 -1.320 1.824
B 1.985 0.856 -1.827
H -2.364 -1.502 0.778
C -2.290 1.083 0.637
H 2.620 2.518 -2.583
H 3.106 -0.724 -2.091
H 0.944 -0.924 -0.809
C -0.573 -1.494 1.925
H -0.917 -1.816 -0.170
O 3.085 0.205 -2.317
H 1.000 -0.415 1.553
C -1.301 0.260 0.252
C -0.187 0.813 -0.519
H -2.263 2.137 0.397
H -3.144 0.719 1.191

Rotational constants (GHz): 1.995, 0.695, 0.556

C=C(/C=C\B(O)O)CCO, C6H11BO3:

21
C6H11BO3
H -1.566 0.826 -2.155
H 1.674 -1.825 3.311
H 1.454 0.178 0.672
O 0.917 -2.125 2.804
H 2.409 0.803 -1.405
O 1.616 -0.336 1.476
H -0.688 -2.813 0.712
H -1.105 2.349 0.956
C -1.178 -0.950 -0.040
O 1.549 1.025 -1.042
B 0.736 -1.345 1.696
H -1.917 -1.387 -0.708
C 0.545 0.666 -1.993
H -0.802 2.211 -1.371
C -0.792 1.124 -1.443
C -1.204 1.273 1.003
H -1.417 0.825 1.963
C -0.445 -1.755 0.746
H 0.744 1.151 -2.950
H 0.541 -0.417 -2.140
C -1.071 0.521 -0.093

Rotational constants (GHz): 2.001, 0.901, 0.782

CP(C)C1CC[C@H]2CCNCC[C@@H]2CC1, C13H26NP:

41
C13H26NP
H -2.089 -0.786 -2.791
H -2.146 1.161 5.112
H -1.177 1.673 -0.677
H -0.711 -1.309 -0.975
C -0.343 0.702 1.812
H 2.790 -1.089 -1.184
H 0.522 -0.261 -4.218
H 2.284 -2.875 -2.773
H -2.481 0.542 -0.930
H -2.435 0.783 1.368
H 0.920 -0.932 1.199
H -0.854 -1.233 -4.709
C 1.748 -1.287 -1.450
H -1.927 2.207 3.696
H -1.708 -0.781 1.067
H 1.368 -2.016 -0.730
H 2.478 0.852 -0.111
C 0.982 0.157 1.277
H 2.322 -1.273 -3.515
N 0.418 -2.184 -3.360
C 0.698 1.138 4.404
P -0.597 0.138 3.562
C -1.112 -0.298 -2.804
H 0.498 -2.847 -4.117
C -0.231 -0.972 -3.852
H 1.769 0.363 2.005
H 0.516 1.112 5.479
H -2.961 0.764 3.605
C 0.939 0.010 -1.315
H 1.686 0.718 4.227
H -1.282 0.738 -3.117
H 0.686 2.178 4.071
C -1.467 0.628 -0.531
C 1.753 -1.924 -2.832
C -0.575 -0.297 -1.367
H 1.186 0.655 -2.168
C 1.389 0.774 -0.066
C -2.045 1.173 4.026
H -0.278 1.798 1.828
C -1.546 0.297 0.962
H 1.015 1.800 -0.105

Rotational constants (GHz): 1.228, 0.254, 0.229